## Reaction enthalpies from bond strengths (calculated, isolated molecules, 298.15 K, bond dissociation enthalpies in kcal/mol, machine-learned potential, ±0.6 kcal/mol)

C=CC(N)C(=O)OCNC(C)=O + O (water) -> CC(=O)NO + C=CC(N)C(=O)OC: ΔH 47.8 kcal/mol
  broken: N-C in C=CC(N)C(=O)OCNC(C)=O 99.7, O-H in O (water) 118.6
  formed: N-O in CC(=O)NO 70.3, C-H in C=CC(N)C(=O)OC 100.2